Calculated conformers (isolated molecules, atoms numbered as in the SMILES, hydrogens last, machine-learned potential, ±0.4 kJ/mol)

**O=S(=O)(N[C@H]1CCSC1)[C@@]12CCC[C@H]1SCNC2**

conformer: shape | energy above the lowest (kJ/mol)
- 1: O1-S2-N4-C5 73°; S2-N4-C5-C6 160°; O1-S2-C10-C11 -59°; S2 on C10 axial; C11 on C10 equatorial; C13 on C14 equatorial | 0.0
- 2: O1-S2-N4-C5 3°; S2-N4-C5-C6 73°; O1-S2-C10-C11 171°; S2 on C10 axial; C11 on C10 equatorial; C13 on C14 equatorial; hydrogen bond N17-H···O1 2.14 Å | 5.8
- 3: O1-S2-N4-C5 -104°; S2-N4-C5-C6 72°; O1-S2-C10-C11 152°; S2 on C10 axial; C11 on C10 equatorial; C13 on C14 equatorial; hydrogen bond N17-H···O1 2.09 Å | 9.1
- 4: O1-S2-N4-C5 -134°; S2-N4-C5-C6 79°; O1-S2-C10-C11 -52°; S2 on C10 axial; C11 on C10 equatorial; C13 on C14 equatorial; hydrogen bond N17-H···O3 2.15 Å | 11.9
- 5: O1-S2-N4-C5 -84°; S2-N4-C5-C6 68°; O1-S2-C10-C11 81°; S2 on C10 axial; C11 on C10 equatorial; C13 on C14 equatorial; hydrogen bond N4-H···N17 2.20 Å | 14.9

**O=S(=O)(N[C@H]1CCSC1)[C@@]12CCC[C@@H]1SCNC2**

- 1: O1-S2-N4-C5 146°; S2-N4-C5-C6 155°; O1-S2-C10-C11 39°; S2 on C10 axial; C11 on C10 equatorial; C13 on C14 axial; hydrogen bond N17-H···O3 2.19 Å | 0.0
- 2: O1-S2-N4-C5 -145°; S2-N4-C5-C6 81°; O1-S2-C10-C11 59°; S2 on C10 axial; C11 on C10 equatorial; C13 on C14 axial | 4.4
- 3: O1-S2-N4-C5 -50°; S2-N4-C5-C6 174°; O1-S2-C10-C11 61°; S2 on C10 axial; C11 on C10 equatorial; C13 on C14 axial | 4.9
- 4: O1-S2-N4-C5 11°; S2-N4-C5-C6 153°; O1-S2-C10-C11 -58°; hydrogen bond N17-H···O3 2.25 Å | 9.3
- 5: O1-S2-N4-C5 114°; S2-N4-C5-C6 87°; O1-S2-C10-C11 44°; S2 on C10 axial; C11 on C10 equatorial; C13 on C14 axial; hydrogen bond N17-H···O3 2.25 Å | 10.1

**O=S(=O)(N[C@H]1CCSN1)[C@H]1CCCCNC1**

- 1: O1-S2-N4-C5 -28°; S2-N4-C5-C6 150°; O1-S2-C10-C11 179° | 0.0
- 2: O1-S2-N4-C5 -172°; S2-N4-C5-C6 143°; O1-S2-C10-C11 173° | 7.4
- 3: O1-S2-N4-C5 -2°; S2-N4-C5-C6 162°; O1-S2-C10-C11 -55° | 9.7
- 4: O1-S2-N4-C5 19°; S2-N4-C5-C6 171°; O1-S2-C10-C11 57°; hydrogen bond N9-H···O1 2.26 Å | 10.5
- 5: O1-S2-N4-C5 -41°; S2-N4-C5-C6 172°; O1-S2-C10-C11 -172° | 16.5

**O=S(=O)(N[C@H]1CCSN1)[C@@H]1CCCCNC1**

- 1: O1-S2-N4-C5 13°; S2-N4-C5-C6 171°; O1-S2-C10-C11 -54° | 0.0
- 2: O1-S2-N4-C5 9°; S2-N4-C5-C6 174°; O1-S2-C10-C11 68° | 2.3
- 3: O1-S2-N4-C5 139°; S2-N4-C5-C6 71°; O1-S2-C10-C11 58° | 2.3
- 4: O1-S2-N4-C5 128°; S2-N4-C5-C6 163°; O1-S2-C10-C11 -65° | 5.1
- 5: O1-S2-N4-C5 -13°; S2-N4-C5-C6 82°; O1-S2-C10-C11 -55° | 5.3